**Computed reaction enthalpies from bond strengths (gas phase, 298.15 K, bond dissociation enthalpies in kcal/mol, ±0.6 kcal/mol)**

C=C(COC=Cc1cccs1)c1cccs1 + [H][H] -> C=CCOC=Cc1cccs1 + c1ccsc1; broken C-C in C=C(COC=Cc1cccs1)c1cccs1 121.8, H-H in [H][H] 104.1; formed C-H in C=CCOC=Cc1cccs1 109.8, C-H in c1ccsc1 117.9; ΔH 225.9 - 227.7 = -1.8 kcal/mol

C=C(Cl)COC=Cc1ccc(C)cc1 + [H][H] -> C=C(Cl)CO + C=Cc1ccc(C)cc1; broken O-C in C=C(Cl)COC=Cc1ccc(C)cc1 99.9, H-H in [H][H] 104.1; formed O-H in C=C(Cl)CO 105.4, C-H in C=Cc1ccc(C)cc1 110.9; ΔH 204.0 - 216.3 = -12.3 kcal/mol